Conformers of CC(C)(C)NN[C@]12CCCCCC[C@H]1CCN(C=O)C[C@@H]2S, computed (gas phase, atoms numbered as in the SMILES, hydrogens last, ±0.1 kcal/mol)

{"conformer": "1", "shape": "C1-C2-N5-N6 54°; C2-N5-N6-C7 168°; N5-N6-C7-C8 -64°; C16-N17-C18-O19 -169°; C20-C21-S22-H55 42°", "relative_energy_kcal_per_mol": 0.00}
{"conformer": "2", "shape": "C1-C2-N5-N6 54°; C2-N5-N6-C7 168°; N5-N6-C7-C8 -65°; C16-N17-C18-O19 4°; C20-C21-S22-H55 54°", "relative_energy_kcal_per_mol": 0.55}
{"conformer": "3", "shape": "C1-C2-N5-N6 -68°; C2-N5-N6-C7 170°; N5-N6-C7-C8 -58°; C16-N17-C18-O19 -179°; C20-C21-S22-H55 148°", "relative_energy_kcal_per_mol": 1.46}
{"conformer": "4", "shape": "C1-C2-N5-N6 176°; C2-N5-N6-C7 170°; N5-N6-C7-C8 174°; C16-N17-C18-O19 6°; C20-C21-S22-H55 -96°", "relative_energy_kcal_per_mol": 3.81}
{"conformer": "5", "shape": "C1-C2-N5-N6 -69°; C2-N5-N6-C7 176°; N5-N6-C7-C8 -164°; C16-N17-C18-O19 -169°; C20-C21-S22-H55 -68°", "relative_energy_kcal_per_mol": 4.24}